## Reaction enthalpies from bond strengths (computed, gas phase, 298.15 K, bond dissociation enthalpies in kJ/mol, ±2 kJ/mol)

CC(C)(C)OCC(=O)Nc1ncon1 + hydrogen fluoride (F) → fluoromethane (CF) + CC(C)OCC(=O)Nc1ncon1: ΔH 72.5 kJ/mol
  broken: C-C in CC(C)(C)OCC(=O)Nc1ncon1 363.5, F-H in hydrogen fluoride (F) 570.3
  formed: C-F in fluoromethane (CF) 461.5, C-H in CC(C)OCC(=O)Nc1ncon1 399.8

CCCOC(=O)C(O)Cl + hydrogen chloride (Cl) → chloromethane (CCl) + CCOC(=O)C(O)Cl: ΔH 32.1 kJ/mol
  broken: C-C in CCCOC(=O)C(O)Cl 381.8, Cl-H in hydrogen chloride (Cl) 431.1
  formed: C-Cl in chloromethane (CCl) 349.7, C-H in CCOC(=O)C(O)Cl 431.1